Computed positions (Å), a relaxed molecule. Atoms in the order of the SMILES, hydrogens last

C1: at (0.295, 1.949, 1.801)
C2: at (-0.180, 1.341, 0.713)
C3: at (0.206, -0.021, 0.265)
C4: at (0.676, -0.216, -1.199)
C5: at (-0.064, -1.571, -1.213)
C6: at (-0.911, -1.055, -0.031)
H7: at (1.015, 1.460, 2.444)
H8: at (-0.022, 2.945, 2.077)
H9: at (-0.903, 1.859, 0.090)
H10: at (0.937, -0.451, 0.952)
H11: at (0.184, 0.504, -1.853)
H12: at (1.746, -0.202, -1.394)
H13: at (0.593, -2.381, -0.902)
H14: at (-0.581, -1.862, -2.124)
H15: at (-1.181, -1.748, 0.762)
H16: at (-1.810, -0.549, -0.385)

Bonds of each atom but hydrogen, with their lengths:
C1: C2 1.334, H7 1.082, H8 1.081
C2: C1 1.334, C3 1.485, H9 1.086
C3: C2 1.485, C4 1.550, C6 1.551, H10 1.091
C4: C3 1.550, C5 1.544, H11 1.090, H12 1.088
C5: C4 1.544, C6 1.543, H13 1.088, H14 1.087
C6: C3 1.551, C5 1.543, H15 1.087, H16 1.091

Double bond: C1=C2

SMILES: C=CC1CCC1